Reaction enthalpies from bond strengths (calculated, gas phase, 298.15 K, bond dissociation enthalpies in kJ/mol, machine-learned potential, ±2 kJ/mol)

N#CCC(N)CC=O + N -> N#CCC(N)CN + C=O
Broken: C-C in N#CCC(N)CC=O 354.2, N-H in N 448.6
Formed: C-N in N#CCC(N)CN 366.0, C-H in C=O 368.5
ΔH = 802.8 - 734.5 = 68.3 kJ/mol